## Bond dissociation enthalpies (computed, isolated molecules, 298.15 K, some bonds left out, from a machine-learned potential, ±0.6 kcal/mol)

### C=CC(NC=CBr)c1ccc(N)cc1

bond: radicals formed; bond dissociation enthalpy (kcal/mol)
- C-N: C=C[CH]c1ccc(N)cc1 + [NH]C=CBr; 50.0
- C-H: C=C[C](NC=CBr)c1ccc(N)cc1 + hydrogen atom ([H]); 73.3
- C-C: C=C[CH]NC=CBr + Nc1cc[c]cc1; 81.1
- C-C: vinyl radical ([CH]=C) + Nc1ccc([CH]NC=CBr)cc1; 81.3
- C-Br: [CH]=CNC(C=C)c1ccc(N)cc1 + bromine atom ([Br]); 84.2
- N-H: C=CC([N]C=CBr)c1ccc(N)cc1 + hydrogen atom ([H]); 86.9
- N-H: C=CC(NC=CBr)c1ccc([NH])cc1 + hydrogen atom ([H]); 90.8
- C-N: C=CC([NH])c1ccc(N)cc1 + [CH]=CBr; 101.7
- C-N: C=CC(NC=CBr)c1cc[c]cc1 + amino radical ([NH2]); 104.4
- C-H: C=CC(N[C]=CBr)c1ccc(N)cc1 + hydrogen atom ([H]); 105.4
- C-H: C=[C]C(NC=CBr)c1ccc(N)cc1 + hydrogen atom ([H]); 108.2
- C-H: [CH]=CC(NC=CBr)c1ccc(N)cc1 + hydrogen atom ([H]); 111.7
- C-H: C=CC(NC=CBr)c1[c]cc(N)cc1 + hydrogen atom ([H]); 112.4
- C-H: C=CC(NC=[C]Br)c1ccc(N)cc1 + hydrogen atom ([H]); 112.6
- C-H: C=CC(NC=CBr)c1c[c]c(N)cc1 + hydrogen atom ([H]); 113.1

### C=CC(NC=CC#CC)C(F)(F)F

- C-N: C=C[CH]C(F)(F)F + CC#CC=C[NH]; 54.3
- C-C: C=C[CH]NC=CC#CC + F[C](F)F; 75.2
- C-H: C=C[C](NC=CC#CC)C(F)(F)F + hydrogen atom ([H]); 79.3
- N-H: C=CC([N]C=CC#CC)C(F)(F)F + hydrogen atom ([H]); 82.8
- C-H: [CH2]C#CC=CNC(C=C)C(F)(F)F + hydrogen atom ([H]); 86.5
- C-C: vinyl radical ([CH]=C) + CC#CC=CN[CH]C(F)(F)F; 90.4
- C-H: C=CC(NC=[C]C#CC)C(F)(F)F + hydrogen atom ([H]); 104.5
- C-N: C=CC([NH])C(F)(F)F + [CH]=CC#CC; 106.0
- C-H: C=[C]C(NC=CC#CC)C(F)(F)F + hydrogen atom ([H]); 109.3
- C-H: C=CC(N[C]=CC#CC)C(F)(F)F + hydrogen atom ([H]); 109.5
- C-H: [CH]=CC(NC=CC#CC)C(F)(F)F + hydrogen atom ([H]); 111.9
- C-C: [C]#CC=CNC(C=C)C(F)(F)F + methyl radical ([CH3]); 112.0
- C-F: C=CC(NC=CC#CC)[C](F)F + fluorine atom ([F]); 127.9
- C-C: [CH]=CNC(C=C)C(F)(F)F + [C]#CC; 142.4

### C=CC(NC=CC#N)C(=C)C

- C-N: C=C[CH]C(=C)C + N#CC=C[NH]; 51.5
- C-H: C=C[C](NC=CC#N)C(=C)C + hydrogen atom ([H]); 74.7
- C-C: C=C[CH]NC=CC#N + C=[C]C; 78.8
- C-C: vinyl radical ([CH]=C) + C=C(C)[CH]NC=CC#N; 82.2
- N-H: C=CC([N]C=CC#N)C(=C)C + hydrogen atom ([H]); 88.5
- C-H: [CH2]C(=C)C(C=C)NC=CC#N + hydrogen atom ([H]); 89.2
- C-C: C=[C]C(C=C)NC=CC#N + methyl radical ([CH3]); 100.2
- C-H: C=[C]C(NC=CC#N)C(=C)C + hydrogen atom ([H]); 108.5
- C-N: C=CC([NH])C(=C)C + [CH]=CC#N; 108.7
- C-H: C=CC(NC=[C]C#N)C(=C)C + hydrogen atom ([H]); 109.2
- C-H: C=CC(N[C]=CC#N)C(=C)C + hydrogen atom ([H]); 109.7
- C-H: [CH]=CC(NC=CC#N)C(=C)C + hydrogen atom ([H]); 111.1
- C-H: [CH]=C(C)C(C=C)NC=CC#N + hydrogen atom ([H]); 112.0
- C-C: [CH]=CNC(C=C)C(=C)C + [C]#N; 139.4

### C=CC(NC=CC(=O)OC)OC

- C-N: C=C[CH]OC + COC(=O)C=C[NH]; 64.7
- C-O: C=C[CH]NC=CC(=O)OC + methoxy radical (C[O]); 72.3
- C-H: C=C[C](NC=CC(=O)OC)OC + hydrogen atom ([H]); 81.1
- C-O: C=CC([O])NC=CC(=O)OC + methyl radical ([CH3]); 87.0
- C-O: C=CC(NC=CC([O])=O)OC + methyl radical ([CH3]); 88.4
- N-H: C=CC([N]C=CC(=O)OC)OC + hydrogen atom ([H]); 94.3
- C-C: vinyl radical ([CH]=C) + CO[CH]NC=CC(=O)OC; 95.0
- C-H: [CH2]OC(C=C)NC=CC(=O)OC + hydrogen atom ([H]); 97.3
- C-H: [CH2]OC(=O)C=CNC(C=C)OC + hydrogen atom ([H]); 98.5
- C-O: C=CC(NC=C[C]=O)OC + methoxy radical (C[O]); 100.9
- C-H: C=[C]C(NC=CC(=O)OC)OC + hydrogen atom ([H]); 110.7
- C-N: C=CC([NH])OC + [CH]=CC(=O)OC; 110.7
- C-H: C=CC(N[C]=CC(=O)OC)OC + hydrogen atom ([H]); 110.7
- C-H: [CH]=CC(NC=CC(=O)OC)OC + hydrogen atom ([H]); 111.8
- C-C: [CH]=CNC(C=C)OC + CO[C]=O; 115.6
- C-H: C=CC(NC=[C]C(=O)OC)OC + hydrogen atom ([H]); 116.4

### C=CC(NC=CC(C)(C)C)S(C)=O

- C-S: C=C[CH]NC=CC(C)(C)C + C[S]=O; 33.3
- C-S: C=CC(NC=CC(C)(C)C)[S]=O + methyl radical ([CH3]); 55.8
- C-N: C=C[CH]S(C)=O + CC(C)(C)C=C[NH]; 58.0
- C-C: C=CC(NC=C[C](C)C)S(C)=O + methyl radical ([CH3]); 72.7
- C-H: C=C[C](NC=CC(C)(C)C)S(C)=O + hydrogen atom ([H]); 79.5
- N-H: C=CC([N]C=CC(C)(C)C)S(C)=O + hydrogen atom ([H]); 82.1
- C-C: vinyl radical ([CH]=C) + CS(=O)[CH]NC=CC(C)(C)C; 89.5
- C-N: C=CC([NH])S(C)=O + [CH]=CC(C)(C)C; 98.5
- C-C: [CH]=CNC(C=C)S(C)=O + tert-butyl radical (C[C](C)C); 99.5
- C-H: [CH2]S(=O)C(C=C)NC=CC(C)(C)C + hydrogen atom ([H]); 101.1
- C-H: [CH2]C(C)(C)C=CNC(C=C)S(C)=O + hydrogen atom ([H]); 102.5
- C-H: C=CC(N[C]=CC(C)(C)C)S(C)=O + hydrogen atom ([H]); 105.5
- C-H: C=CC(NC=[C]C(C)(C)C)S(C)=O + hydrogen atom ([H]); 108.9
- C-H: C=[C]C(NC=CC(C)(C)C)S(C)=O + hydrogen atom ([H]); 110.2
- C-H: [CH]=CC(NC=CC(C)(C)C)S(C)=O + hydrogen atom ([H]); 111.7

### C=CC(NC=CC(C)(C)C)[N+](=O)[O-]

- C-N: C=C[CH]NC=CC(C)(C)C + O=[N+][O-]; 42.0
- C-N: C=C[CH][N+](=O)[O-] + CC(C)(C)C=C[NH]; 58.8
- C-C: C=CC(NC=C[C](C)C)[N+](=O)[O-] + methyl radical ([CH3]); 73.0
- C-H: C=C[C](NC=CC(C)(C)C)[N+](=O)[O-] + hydrogen atom ([H]); 76.5
- C-C: vinyl radical ([CH]=C) + CC(C)(C)C=CN[CH][N+](=O)[O-]; 84.1
- N-H: C=CC([N]C=CC(C)(C)C)[N+](=O)[O-] + hydrogen atom ([H]); 88.5
- C-C: [CH]=CNC(C=C)[N+](=O)[O-] + tert-butyl radical (C[C](C)C); 98.7
- C-N: C=CC([NH])[N+](=O)[O-] + [CH]=CC(C)(C)C; 101.7
- C-H: [CH2]C(C)(C)C=CNC(C=C)[N+](=O)[O-] + hydrogen atom ([H]); 102.7
- C-H: C=CC(N[C]=CC(C)(C)C)[N+](=O)[O-] + hydrogen atom ([H]); 108.3
- C-H: C=CC(NC=[C]C(C)(C)C)[N+](=O)[O-] + hydrogen atom ([H]); 108.7
- C-H: C=[C]C(NC=CC(C)(C)C)[N+](=O)[O-] + hydrogen atom ([H]); 111.1
- C-H: [CH]=CC(NC=CC(C)(C)C)[N+](=O)[O-] + hydrogen atom ([H]); 112.2

### C=CC(NC=CC(C)=O)C(F)F

- C-N: C=C[CH]C(F)F + CC(=O)C=C[NH]; 64.0
- C-C: C=C[CH]NC=CC(C)=O + F[CH]F; 70.3
- C-H: C=C[C](NC=CC(C)=O)C(F)F + hydrogen atom ([H]); 78.3
- C-C: C=CC(NC=C[C]=O)C(F)F + methyl radical ([CH3]); 86.9
- C-C: vinyl radical ([CH]=C) + CC(=O)C=CN[CH]C(F)F; 91.0
- N-H: C=CC([N]C=CC(C)=O)C(F)F + hydrogen atom ([H]); 91.5
- C-H: [CH2]C(=O)C=CNC(C=C)C(F)F + hydrogen atom ([H]); 96.2
- C-H: C=CC(NC=CC(C)=O)[C](F)F + hydrogen atom ([H]); 102.6
- C-C: [CH]=CNC(C=C)C(F)F + acetyl radical (C[C]=O); 106.2
- C-N: C=CC([NH])C(F)F + [CH]=CC(C)=O; 108.2
- C-H: C=CC(N[C]=CC(C)=O)C(F)F + hydrogen atom ([H]); 109.1
- C-H: C=[C]C(NC=CC(C)=O)C(F)F + hydrogen atom ([H]); 109.3
- C-H: [CH]=CC(NC=CC(C)=O)C(F)F + hydrogen atom ([H]); 112.0
- C-F: C=CC([CH]F)NC=CC(C)=O + fluorine atom ([F]); 121.1

### C=CC(NC=CC(N)=O)B(O)O

- C-N: C=C[CH]B(O)O + [NH]C=CC(N)=O; 56.8
- C-C: vinyl radical ([CH]=C) + NC(=O)C=CN[CH]B(O)O; 80.6
- C-B: C=C[CH]NC=CC(N)=O + O[B]O; 83.9
- N-H: C=CC([N]C=CC(N)=O)B(O)O + hydrogen atom ([H]); 89.9
- C-N: C=CC(NC=C[C]=O)B(O)O + amino radical ([NH2]); 99.3
- C-N: C=CC([NH])B(O)O + [CH]=CC(N)=O; 105.3
- N-H: C=CC(NC=CC([NH])=O)B(O)O + hydrogen atom ([H]); 106.7
- C-C: [CH]=CNC(C=C)B(O)O + N[C]=O; 107.4
- C-H: C=[C]C(NC=CC(N)=O)B(O)O + hydrogen atom ([H]); 107.4
- C-H: C=CC(N[C]=CC(N)=O)B(O)O + hydrogen atom ([H]); 109.2
- C-H: [CH]=CC(NC=CC(N)=O)B(O)O + hydrogen atom ([H]); 111.2
- C-H: C=CC(NC=[C]C(N)=O)B(O)O + hydrogen atom ([H]); 114.7
- O-H: C=CC(NC=CC(N)=O)B([O])O + hydrogen atom ([H]); 115.7
- B-O: C=CC([B]O)NC=CC(N)=O + hydroxyl radical ([OH]); 150.4